Calculated conformers (isolated molecules, atoms numbered as in the SMILES, hydrogens last, from a machine-learned potential, ±0.004 eV)

**NC(=O)[C@H]1C[C@H](C[C@H](/C=N/c2ccon2)/N=C/c2cnoc2)N1**

conformer	shape	ΔE (eV)
1	H24-N1-C2-O3 -178°; N1-C2-C4-C5 -99°; C5-C6-C7-C8 -177°; C6-C7-C8-C9 -179°; C7-C8-C9-N10 12°	0.000
2	H24-N1-C2-O3 -179°; N1-C2-C4-C5 -98°; C5-C6-C7-C8 -179°; C6-C7-C8-C9 58°; C7-C8-C9-N10 97°	0.000
3	H24-N1-C2-O3 -177°; N1-C2-C4-C5 -98°; C5-C6-C7-C8 74°; C6-C7-C8-C9 -179°; C7-C8-C9-N10 101°	0.023
4	H24-N1-C2-O3 0°; N1-C2-C4-C5 -98°; C5-C6-C7-C8 76°; C6-C7-C8-C9 -176°; C7-C8-C9-N10 17°	0.038
5	H24-N1-C2-O3 -179°; N1-C2-C4-C5 -98°; C5-C6-C7-C8 -179°; C6-C7-C8-C9 59°; C7-C8-C9-N10 97°	0.043

**NC(=O)[C@H]1C[C@H](C[C@@H](/C=N/c2ccon2)/N=C/c2cnoc2)N1**

conformer	shape	ΔE (eV)
1	H24-N1-C2-O3 1°; N1-C2-C4-C5 -96°; C5-C6-C7-C8 -180°; C6-C7-C8-C9 65°; C7-C8-C9-N10 -108°	0.000
2	H24-N1-C2-O3 -176°; N1-C2-C4-C5 -98°; C5-C6-C7-C8 77°; C6-C7-C8-C9 70°; C7-C8-C9-N10 -109°	0.062
3	H24-N1-C2-O3 0°; N1-C2-C4-C5 -97°; C5-C6-C7-C8 85°; C6-C7-C8-C9 176°; C7-C8-C9-N10 -15°	0.065
4	H24-N1-C2-O3 0°; N1-C2-C4-C5 -98°; C5-C6-C7-C8 -180°; C6-C7-C8-C9 -74°; C7-C8-C9-N10 -3°	0.076
5	H24-N1-C2-O3 -2°; N1-C2-C4-C5 -99°; C5-C6-C7-C8 77°; C6-C7-C8-C9 74°; C7-C8-C9-N10 8°	0.110

**NC(=O)[C@H]1C[C@](CC(F)(F)F)(C(=O)CF)NO1**

conformer	shape	ΔE (eV)
1	H18-N1-C2-O3 -165°; N1-C2-C4-C5 -146°; C5-C6-C7-C8 -176°; C6-C7-C8-F9 67°; C5-C6-C12-O13 -118°; hydrogen bond N16-H···O13 2.17 Å	0.000
2	H18-N1-C2-O3 -6°; N1-C2-C4-C5 -133°; C5-C6-C7-C8 -72°; C6-C7-C8-F9 178°; C5-C6-C12-O13 9°	0.079
3	H18-N1-C2-O3 4°; N1-C2-C4-C5 -106°; C5-C6-C7-C8 -175°; C6-C7-C8-F9 -54°; C5-C6-C12-O13 -116°	0.107
4	H18-N1-C2-O3 -170°; N1-C2-C4-C5 -135°; C5-C6-C7-C8 -66°; C6-C7-C8-F9 60°; C5-C6-C12-O13 -160°	0.151